**Computed proton affinities of (2-oxopropyl)cyclopentane (CC(=O)CC1CCCC1) (gas phase, 298.15 K, ±0.5 kcal/mol)**

| ion formed | atom | proton affinity (kcal/mol) |
| --- | --- | --- |
| CC(=[OH+])CC1CCCC1 | O | 200.8 |